Distorted molecules, calculated positions (Å) and forces (eV/Å, ±0.009). Atoms in the order of the SMILES, hydrogens last

# C1CC1[C@@H]1CO1

Energy above the relaxed shape: 1.20 eV

atom,x (Å),y (Å),z (Å),Fx (eV/Å),Fy (eV/Å),Fz (eV/Å)
C1,1.51,0.27,0.19,8.23,1.37,-5.14
C2,0.59,1.32,-0.06,-2.33,1.58,0.78
C3,0.43,-0.04,-0.67,-2.51,-1.10,-0.47
C4,-0.52,-1.01,-0.07,-0.73,0.11,-0.20
C5,-1.87,-0.62,0.32,-0.13,-0.13,-0.01
O6,-0.84,-0.81,1.30,0.07,0.05,-0.04
H7,2.60,0.45,-0.50,-2.86,-0.58,2.04
H8,1.82,-0.15,1.04,0.02,-1.35,2.98
H9,0.02,1.52,0.83,-0.58,0.23,-0.22
H10,0.75,2.16,-0.72,0.40,-0.07,0.13
H11,0.51,-0.10,-1.75,0.39,-0.11,0.13
H12,-0.35,-2.05,-0.32,0.04,0.02,-0.01
H13,-2.66,-1.36,0.35,-0.01,0.01,0.03
H14,-2.17,0.41,0.18,0.02,-0.03,0.00

# C1COO[C@@H]2CCC[C@H]2C1

Energy above the relaxed shape: 0.33 eV

atom,x (Å),y (Å),z (Å),Fx (eV/Å),Fy (eV/Å),Fz (eV/Å)
C1,-1.01,0.94,2.06,1.47,-0.95,-2.13
C2,-1.47,1.87,0.95,0.01,1.14,1.67
O3,-0.43,2.40,0.13,-0.29,-0.26,-0.20
O4,-0.46,1.61,-1.10,1.06,-0.42,0.54
C5,0.45,0.52,-0.88,-0.74,0.11,-0.23
C6,0.53,-0.28,-2.14,-0.36,-0.22,-1.52
C7,0.99,-1.71,-1.72,-0.38,0.67,-0.09
C8,0.86,-1.68,-0.19,0.55,-1.39,0.04
C9,0.01,-0.49,0.16,-1.55,-0.95,-0.35
C10,0.12,-0.05,1.57,-0.18,0.47,2.43
H11,-1.84,0.36,2.37,-1.02,-0.62,0.26
H12,-0.66,1.44,2.92,0.48,0.86,0.92
H13,-2.19,1.39,0.34,-0.52,-0.23,-0.62
H14,-1.94,2.75,1.45,0.18,-0.35,-0.58
H15,1.44,0.87,-0.59,0.19,0.57,0.09
H16,1.20,0.17,-2.88,-0.36,-0.13,0.20
H17,-0.49,-0.33,-2.58,0.65,0.12,0.23
H18,2.01,-1.87,-2.08,0.11,-0.16,0.23
H19,0.36,-2.46,-2.17,-0.12,-0.09,-0.10
H20,1.86,-1.53,0.20,0.45,0.06,0.41
H21,0.51,-2.66,0.22,0.11,0.90,-0.24
H22,-1.04,-0.81,-0.08,0.60,0.52,0.18
H23,1.11,0.42,1.74,-0.27,0.04,-0.27
H24,0.12,-0.89,2.31,-0.08,0.32,-0.88